**Conformers, computed (gas phase, atoms numbered as in the SMILES, hydrogens last, ±0.004 eV)**

**CCc1cc(P(C)C)cc(OC)c1OC**

conformer: shape | energy above the lowest (eV)
- 1: C1-C2-C3-C4 -100°; C4-C5-P6-C7 52°; C9-C10-O11-C12 1°; C10-C13-O14-C15 -72° | 0.000
- 2: C1-C2-C3-C4 100°; C4-C5-P6-C7 -5°; C9-C10-O11-C12 -2°; C10-C13-O14-C15 74° | 0.013
- 3: C1-C2-C3-C4 97°; C4-C5-P6-C7 104°; C9-C10-O11-C12 1°; C10-C13-O14-C15 -66° | 0.028
- 4: C1-C2-C3-C4 -100°; C4-C5-P6-C7 -123°; C9-C10-O11-C12 110°; C10-C13-O14-C15 -73° | 0.055
- 5: C1-C2-C3-C4 -100°; C4-C5-P6-C7 174°; C9-C10-O11-C12 108°; C10-C13-O14-C15 -74° | 0.067

**CC(=O)Oc1coc(N(C)C)n1**

- 1: C1-C2-O4-C5 -180°; C2-O4-C5-C6 -1°; O7-C8-N9-C10 25° | 0.000
- 2: C1-C2-O4-C5 173°; C2-O4-C5-C6 105°; O7-C8-N9-C10 -169° | 0.091
- 3: C1-C2-O4-C5 7°; C2-O4-C5-C6 -120°; O7-C8-N9-C10 -168° | 0.193
- 4: C1-C2-O4-C5 -7°; C2-O4-C5-C6 119°; O7-C8-N9-C10 -168° | 0.200

**CNC(=O)c1cc(Cl)c(C#Cc2[nH]nnc2F)nn1**

- 1: C1-N2-C3-O4 -2°; N2-C3-C5-C6 179° | 0.000
- 2: C1-N2-C3-O4 172°; N2-C3-C5-C6 159° | 0.325

**CCc1nc(N)c(B(O)O)cc1S(N)(=O)=O**

- 1: C1-C2-C3-N4 73°; N4-C5-N6-H22 -178°; C5-C7-B8-O9 178°; C7-B8-O9-H24 -1°; C7-B8-O10-H25 180°; hydrogen bond N6-H···O10 1.99 Å | 0.000
- 2: C1-C2-C3-N4 1°; N4-C5-N6-H22 5°; C5-C7-B8-O9 -3°; C7-B8-O9-H24 179°; C7-B8-O10-H25 -1°; hydrogen bond N6-H···O9 1.99 Å | 0.051
- 3: C1-C2-C3-N4 -79°; N4-C5-N6-H22 0°; C5-C7-B8-O9 0°; C7-B8-O9-H24 -180°; C7-B8-O10-H25 -180°; hydrogen bond N6-H···O9 2.04 Å | 0.161
- 4: C1-C2-C3-N4 80°; N4-C5-N6-H22 -8°; C5-C7-B8-O9 180°; C7-B8-O9-H24 180°; C7-B8-O10-H25 -179°; hydrogen bond N6-H···O10 2.05 Å | 0.207
- 5: C1-C2-C3-N4 3°; N4-C5-N6-H22 -8°; C5-C7-B8-O9 179°; C7-B8-O9-H24 180°; C7-B8-O10-H25 180°; hydrogen bond N6-H···O10 2.05 Å | 0.235

**C[C@]12C[C@H]1C[C@H](C(=O)N[C@H]1CCCCN1)CCN2**

- 1: C5-C6-C7-O8 -73°; C6-C7-N9-C10 -177°; C7-N9-C10-C11 172°; N9 on C10 axial | 0.000
- 2: C5-C6-C7-O8 -81°; C6-C7-N9-C10 -170°; C7-N9-C10-C11 80°; N9 on C10 axial | 0.104
- 3: C5-C6-C7-O8 116°; C6-C7-N9-C10 -180°; C7-N9-C10-C11 76°; N9 on C10 axial | 0.169
- 4: C5-C6-C7-O8 158°; C6-C7-N9-C10 174°; C7-N9-C10-C11 73°; N9 on C10 equatorial | 0.173
- 5: C5-C6-C7-O8 -33°; C6-C7-N9-C10 -10°; C7-N9-C10-C11 158°; N9 on C10 axial | 0.181

**C[C@]12C[C@H]1C[C@@H](C(=O)N[C@H]1CCCCN1)CCN2**

- 1: C5-C6-C7-O8 128°; C6-C7-N9-C10 -176°; C7-N9-C10-C11 85°; N9 on C10 equatorial | 0.000
- 2: C5-C6-C7-O8 -155°; C6-C7-N9-C10 168°; C7-N9-C10-C11 172°; N9 on C10 equatorial | 0.149
- 3: C5-C6-C7-O8 29°; C6-C7-N9-C10 -168°; C7-N9-C10-C11 -73°; N9 on C10 equatorial; hydrogen bond N15-H···O8 2.25 Å | 0.182
- 4: C5-C6-C7-O8 -154°; C6-C7-N9-C10 165°; C7-N9-C10-C11 75°; N9 on C10 equatorial | 0.249
- 5: C5-C6-C7-O8 -119°; C6-C7-N9-C10 -170°; C7-N9-C10-C11 -71°; N9 on C10 equatorial; hydrogen bond N15-H···O8 2.27 Å | 0.253